**Conformers of CO[C@@]1(CO)CCCNC[C@@H]1NNC(F)(F)F (computed, gas phase, atoms numbered as in the SMILES, hydrogens last, machine-learned potential, ±0.1 kcal/mol)**

conformer: shape, ΔE (kcal/mol)
- 1: C1-O2-C3-C4 -44°; O2-C3-C4-O5 -46°; C3-C4-O5-H23 -64°; C10-C11-N12-N13 66°; C11-N12-N13-C14 -151°, 0.00
- 2: C1-O2-C3-C4 -46°; O2-C3-C4-O5 -45°; C3-C4-O5-H23 -61°; C10-C11-N12-N13 67°; C11-N12-N13-C14 -151°, 1.54
- 3: C1-O2-C3-C4 -64°; O2-C3-C4-O5 77°; C3-C4-O5-H23 168°; C10-C11-N12-N13 113°; C11-N12-N13-C14 -89°; hydrogen bond N12-H···N9 2.17 Å, 3.34
- 4: C1-O2-C3-C4 -47°; O2-C3-C4-O5 -42°; C3-C4-O5-H23 -59°; C10-C11-N12-N13 150°; C11-N12-N13-C14 169°; hydrogen bond N13-H···O2 1.97 Å, 3.39
- 5: C1-O2-C3-C4 -71°; O2-C3-C4-O5 -48°; C3-C4-O5-H23 37°; C10-C11-N12-N13 109°; C11-N12-N13-C14 -91°; hydrogen bond O5-H···O2 2.18 Å, 4.12